## Computed reaction enthalpies from bond strengths (isolated molecules, 298.15 K, bond dissociation enthalpies in kJ/mol, from a machine-learned potential, ±2 kJ/mol)

CC(C)(C)CC(C)(C)Cc1ccccc1 + ammonia, N -> aniline, Nc1ccccc1 + CC(C)(C)CC(C)(C)C: ΔH 18 kJ/mol
  broken: C-C in CC(C)(C)CC(C)(C)Cc1ccccc1 426, N-H in ammonia, N 449
  formed: C-N in aniline, Nc1ccccc1 435, C-H in CC(C)(C)CC(C)(C)C 422

CC(C)CC(C)(C)C#N + methane, C -> isobutane, CC(C)C + CC(C)(C)C#N: ΔH 4 kJ/mol
  broken: C-C in CC(C)CC(C)(C)C#N 368, C-H in methane, C 438
  formed: C-C in isobutane, CC(C)C 369, C-H in CC(C)(C)C#N 433

CC(C)(CC(F)(F)F)C1CC1 + hydrogen, [H][H] -> isopropylcyclopropane, CC(C)C1CC1 + CC(F)(F)F: ΔH -50 kJ/mol
  broken: C-C in CC(C)(CC(F)(F)F)C1CC1 360, H-H in hydrogen, [H][H] 435
  formed: C-H in isopropylcyclopropane, CC(C)C1CC1 401, C-H in CC(F)(F)F 444